Isomers, computed (isolated molecules, 298.15 K):

C9H12BNO6 (±0.7 kcal/mol):

isomer: enthalpy above the lowest of these (kcal/mol)
COC(=O)[C@H](OC)OB(O)c1ccncc1O: 0.0
CO[C@](O)(CB(O)O)c1ccc([N+](=O)[O-])cc1: 42.4
O=[N+]([O-])c1ccc(C[C@H](O)[C@H](O)B(O)O)cc1: 42.7

C7H9ClN4O (±0.6 kcal/mol):

CC(=O)Nc1cc(Cl)nc(CN)n1: 0.0
Cc1c(C(N)=O)nnc(CN)c1Cl: 24.2

C6H12N2O3 (±0.2 kcal/mol):

O/N=C/OCCC1(O)CNC1: 0.0
O/N=C\OCCC1(O)CNC1: 2.5

C13H22N2O3 (±0.3 kcal/mol):

CC(=O)N[C@H]1CC[C@]23CCOC[C@H]2NC[C@@H]3[C@@H]1O: 0.0
CC(=O)N[C@H]1CC[C@@]23CCOC[C@H]2NC[C@H]3[C@H]1O: 4.1
CC(=O)N[C@H]1CC[C@]23CCOC[C@@H]2NC[C@H]3[C@@H]1O: 21.0
CC(=O)N[C@H]1CC[C@]23CCOC[C@@H]2NC[C@H]3[C@H]1O: 23.8

C16H26BNO2 (±0.3 kcal/mol):

OB(O)[C@H]1CCCC[C@H]1C#CN1CC[C@H]2CCC[C@@H]2C1: 0.0
OB(O)[C@H]1CCCC[C@H]1C#CN1CC[C@@H]2CCC[C@H]2C1: 0.2
OB(O)[C@H]1CCCC[C@H]1C#CN1CC[C@H]2CCC[C@H]2C1: 0.3
OB(O)[C@H]1CCCC[C@@H]1C#CN1CC[C@H]2CCC[C@H]2C1: 2.4

C8H12O2 (±0.5 kcal/mol):

CC/C=C/C(=O)CC(C)=O: 0.0
CCC(=O)/C=C/CC(C)=O: 0.0
C=CCCC(=O)C(=O)CC: 7.5
CCCC(=O)/C=C/CC=O: 7.9
C=CCC(=O)/C=C\CCO: 20.6
O=C(/C=C/CC1CC1)CO: 24.4
O=C(/C=C/CO)CC1CC1: 27.8
C=CC/C=C/C(=O)COC: 32.7

C13H19F3O2S (±0.3 kcal/mol):

FC(F)(F)O[C@H]1CC[C@H]2CSC[C@H]3OCC[C@@]23CC1: 0.0
FC(F)(F)O[C@H]1CC[C@H]2CSC[C@H]3OCC[C@]23CC1: 0.9
FC(F)(F)O[C@H]1CC[C@H]2CSC[C@@H]3OCC[C@]23CC1: 1.5
FC(F)(F)O[C@H]1CC[C@H]2CSC[C@@H]3OCC[C@@]23CC1: 8.2

C13H17NO3 (±0.3 kcal/mol):

O=[N+]([O-])[C@H]1CC[C@@H](c2ccccc2)[C@H](CO)C1: 0.0
O=[N+]([O-])[C@H]1CC[C@H](c2ccccc2)[C@@H](CO)C1: 0.1
O=[N+]([O-])[C@H]1CC[C@H](c2ccccc2)[C@H](CO)C1: 2.5
O=[N+]([O-])[C@H]1CC[C@@H](c2ccccc2)[C@@H](CO)C1: 3.6